## Proton affinities of CCc1cc(CC(F)F)c(O)cc1C(=O)CC#N, computed (isolated molecules, 298.15 K, from a machine-learned potential, ±3 kJ/mol)

{"ion_formed": "CCc1cc(CC(F)F)c(O)cc1C(=[OH+])CC#N", "atom": "O", "proton_affinity_kj_per_mol": 841.1}
{"ion_formed": "CCc1cc(CC(F)F)c(O)cc1C(=O)CC#[NH+]", "atom": "N", "proton_affinity_kj_per_mol": 813.4}
{"ion_formed": "CCc1cc(CC(F)F)c([OH2+])cc1C(=O)CC#N", "atom": "O", "proton_affinity_kj_per_mol": 764.6}